Calculated isomers of C8H13N3O3Si (gas phase, 298.15 K, machine-learned potential, ±3 kJ/mol):

isomer	enthalpy above the lowest of these (kJ/mol)
CC(=O)C[Si](C)(C)n1cnnc1C(=O)O	0
COC[Si@](C)(C[N+](=O)[O-])c1ncccn1	469
C=Cc1cnoc1[Si@](C)(CN)C[N+](=O)[O-]	570